**Computed torsional profiles (isolated molecules, the rest relaxed at each angle, atoms numbered as in the SMILES, hydrogens last, ±0.4 kJ/mol)**

N#C/C=C/c1ccc(F)cc1

| C3-C4-C5-C6 angle (degrees) | relative energy (kJ/mol) |
| --- | --- |
| 0 | 0 |
| 30 | 2 |
| 60 | 11 |
| 90 | 18 |
| 120 | 10 |
| 150 | 2 |
| 180 | 0 |
| 210 | 2 |
| 240 | 10 |
| 270 | 18 |
| 300 | 11 |
| 330 | 2 |

CC(=O)CP

| C1-C2-C4-P5 angle (degrees) | relative energy (kJ/mol) |
| --- | --- |
| 0 | 15 |
| 30 | 11 |
| 60 | 4 |
| 90 | 0 |
| 120 | 4 |
| 150 | 6 |
| 180 | 6 |
| 210 | 6 |
| 240 | 4 |
| 270 | 0 |
| 300 | 4 |
| 330 | 11 |

Cc1ccc([C@@H]2CC[C@@H](S(C)(=O)=O)C2=O)cc1

| C4-C5-C6-C7 angle (degrees) | relative energy (kJ/mol) |
| --- | --- |
| 0 | 1 |
| 30 | 2 |
| 60 | 0 |
| 90 | 2 |
| 120 | 6 |
| 150 | 7 |
| 180 | 1 |
| 210 | 2 |
| 240 | 0 |
| 270 | 1 |
| 300 | 6 |
| 330 | 6 |

O=C1C[C@@H](S)C(=O)O1

| C3-C4-S5-H12 angle (degrees) | relative energy (kJ/mol) |
| --- | --- |
| 0 | 13 |
| 30 | 10 |
| 60 | 6 |
| 90 | 7 |
| 120 | 5 |
| 150 | 1 |
| 180 | 0 |
| 210 | 7 |
| 240 | 11 |
| 270 | 9 |
| 300 | 6 |
| 330 | 10 |

C[C@@H](Br)C=O

| C1-C2-C4-O5 angle (degrees) | relative energy (kJ/mol) |
| --- | --- |
| 0 | 0 |
| 30 | 3 |
| 60 | 6 |
| 90 | 3 |
| 120 | 2 |
| 150 | 6 |
| 180 | 15 |
| 210 | 14 |
| 240 | 11 |
| 270 | 14 |
| 300 | 15 |
| 330 | 6 |